Bonds broken and formed, computed (isolated molecules, 298.15 K, bond dissociation enthalpies in kJ/mol, ±2 kJ/mol):

Cc1cc(F)n[nH]1 + S (hydrogen sulfide) -> Cc1cc(S)n[nH]1 + F (hydrogen fluoride): ΔH -33 kJ/mol
  broken: C-F in Cc1cc(F)n[nH]1 542, S-H in S (hydrogen sulfide) 380
  formed: C-S in Cc1cc(S)n[nH]1 385, F-H in F (hydrogen fluoride) 570

Cc1cc(O)n[nH]1 + BrBr (bromine) -> Oc1cc(Br)[nH]n1 + CBr (bromomethane): ΔH 4 kJ/mol
  broken: C-C in Cc1cc(O)n[nH]1 465, Br-Br in BrBr (bromine) 192
  formed: C-Br in Oc1cc(Br)[nH]n1 359, C-Br in CBr (bromomethane) 294